Conformers, calculated (gas phase, atoms numbered as in the SMILES, hydrogens last, machine-learned potential, ±0.4 kJ/mol)

OCCC#CCS:

conformer,shape,ΔE (kJ/mol)
1,H8-O1-C2-C3 -58°; O1-C2-C3-C4 60°; C5-C6-S7-H15 58°,0.00
2,H8-O1-C2-C3 57°; O1-C2-C3-C4 -60°; C5-C6-S7-H15 -60°,1.85
3,H8-O1-C2-C3 59°; O1-C2-C3-C4 -61°; C5-C6-S7-H15 180°,3.35
4,H8-O1-C2-C3 -178°; O1-C2-C3-C4 -180°; C5-C6-S7-H15 59°,5.88
5,H8-O1-C2-C3 -179°; O1-C2-C3-C4 -179°; C5-C6-S7-H15 -59°,6.31

OCCC#CS:

conformer,shape,ΔE (kJ/mol)
1,H7-O1-C2-C3 58°; O1-C2-C3-C4 -60°,0.00
2,H7-O1-C2-C3 -71°; O1-C2-C3-C4 -178°,6.04
3,H7-O1-C2-C3 180°; O1-C2-C3-C4 180°,6.23
4,H7-O1-C2-C3 -173°; O1-C2-C3-C4 68°,8.68
5,H7-O1-C2-C3 -62°; O1-C2-C3-C4 -61°,9.96

OCCCC#C[C@H]1CO1:

conformer,shape,ΔE (kJ/mol)
1,H10-O1-C2-C3 -172°; O1-C2-C3-C4 62°; C2-C3-C4-C5 62°,0.00
2,H10-O1-C2-C3 170°; O1-C2-C3-C4 -62°; C2-C3-C4-C5 -62°,0.17
3,H10-O1-C2-C3 -89°; O1-C2-C3-C4 55°; C2-C3-C4-C5 53°,1.37
4,H10-O1-C2-C3 -71°; O1-C2-C3-C4 -62°; C2-C3-C4-C5 -67°,3.03
5,H10-O1-C2-C3 179°; O1-C2-C3-C4 -61°; C2-C3-C4-C5 -178°,3.10

OCCCC#COc1ccccc1:

conformer,shape,ΔE (kJ/mol)
1,H14-O1-C2-C3 -179°; O1-C2-C3-C4 60°; C2-C3-C4-C5 60°; C6-O7-C8-C9 0°,0.00
2,H14-O1-C2-C3 174°; O1-C2-C3-C4 -62°; C2-C3-C4-C5 -62°; C6-O7-C8-C9 1°,0.39
3,H14-O1-C2-C3 -67°; O1-C2-C3-C4 -58°; C2-C3-C4-C5 -60°; C6-O7-C8-C9 -179°,1.06
4,H14-O1-C2-C3 -68°; O1-C2-C3-C4 -61°; C2-C3-C4-C5 -64°; C6-O7-C8-C9 0°,2.12
5,H14-O1-C2-C3 -66°; O1-C2-C3-C4 -61°; C2-C3-C4-C5 178°; C6-O7-C8-C9 -180°,4.48

OCCCC#Cc1ccccc1:

conformer,shape,ΔE (kJ/mol)
1,H13-O1-C2-C3 -54°; O1-C2-C3-C4 75°; C2-C3-C4-C5 -62°,0.00
2,H13-O1-C2-C3 69°; O1-C2-C3-C4 62°; C2-C3-C4-C5 65°,3.01
3,H13-O1-C2-C3 -180°; O1-C2-C3-C4 -61°; C2-C3-C4-C5 -178°,3.48
4,H13-O1-C2-C3 67°; O1-C2-C3-C4 60°; C2-C3-C4-C5 -179°,4.04
5,H13-O1-C2-C3 177°; O1-C2-C3-C4 179°; C2-C3-C4-C5 63°,4.42

[SiH3]C#CC[C@H]1CO1:

conformer,shape,ΔE (kJ/mol)
1,C3-C4-C5-C6 94°,0.00
2,C3-C4-C5-C6 -151°,2.81
3,C3-C4-C5-C6 -151°,2.85